# Isomers, computed (isolated molecules, 298.15 K, machine-learned potential, ±1 kJ/mol)

## C12H14ClF3N4O2S2

isomer	relative enthalpy (kJ/mol)
CC(=O)N[C@H]1CCS[C@](CC(F)(F)F)(C(=O)Nc2nncs2)[C@H]1Cl	0
CC(=O)N[C@H]1CCS[C@@](CC(F)(F)F)(C(=O)Nc2nncs2)[C@H]1Cl	10
CC(=O)N[C@H]1CCS[C@@](CC(F)(F)F)(C(=O)Nc2nncs2)[C@@H]1Cl	17

## C8H13N3OS

isomer	relative enthalpy (kJ/mol)
CN(C)C[C@H]1Oc2scnc2[C@@H]1N	0
CN(C)C[C@H]1Oc2scnc2[C@H]1N	1

## C12H15NO2

isomer	relative enthalpy (kJ/mol)
CC(C)[C@H]1C(=O)N[C@@H]1Oc1ccccc1	0
CC(C)[C@H]1C(=O)N[C@H]1Oc1ccccc1	2